# Computed bond lengths and angles (gas phase, atoms numbered as in the SMILES, hydrogens last)

## C=CC1CCN([N+](=O)[O-])CC1

bond: length (Å)
C1=C2: 1.332
C2-C3: 1.496
C3-C4: 1.527
C4-C5: 1.519
C5-N6: 1.463
N6-N7: 1.391
N7=O8: 1.220
N7-O9: 1.220
N6-C10: 1.462
C10-C11: 1.519
C11-C3: 1.528

angle: value (degrees)
C1-C2-C3: 124.6
C2-C3-C4: 111.3
C2-C3-C11: 111.3
C4-C3-C11: 108.3
C3-C4-C5: 112.0
C4-C5-N6: 109.4
C5-N6-N7: 113.8
C5-N6-C10: 115.8
N7-N6-C10: 113.9
N6-N7-O8: 117.2
N6-N7-O9: 117.2
O8-N7-O9: 125.5
N6-C10-C11: 109.4
C10-C11-C3: 112.0

## C=CC1CCN(c2ccccc2)CC1

bond: length (Å)
C1=C2: 1.332
C2-C3: 1.495
C3-C4: 1.528
C4-C5: 1.518
C5-N6: 1.463
N6-C7: 1.412
C7:C8: 1.403
C8:C9: 1.385
C9:C10: 1.394
C10:C11: 1.386
C11:C12: 1.394
N6-C13: 1.453
C13-C14: 1.520
C14-C3: 1.528
C12:C7: 1.397

angle: value (degrees)
C1-C2-C3: 124.8
C2-C3-C4: 111.5
C2-C3-C14: 111.2
C4-C3-C14: 108.6
C3-C4-C5: 111.2
C4-C5-N6: 111.1
C5-N6-C7: 114.3
C5-N6-C13: 111.3
C7-N6-C13: 116.1
N6-C7-C8: 119.0
N6-C7-C12: 122.8
C8-C7-C12: 118.2
C7-C8-C9: 120.9
C8-C9-C10: 120.6